Conformers, computed (gas phase, atoms numbered as in the SMILES, hydrogens last, from a machine-learned potential, ±0.1 kcal/mol)

CC(C)(CC#Cc1nc2ccnnc2s1)n1cnnn1:

conformer,shape,energy above the lowest (kcal/mol)
1,C1-C2-C4-C5 -178°; C1-C2-N16-C17 -134°,0.00
2,C1-C2-C4-C5 -61°; C1-C2-N16-C17 8°,0.29
3,C1-C2-C4-C5 62°; C1-C2-N16-C17 -120°,0.66
4,C1-C2-C4-C5 63°; C1-C2-N16-C17 -118°,0.96
5,C1-C2-C4-C5 -55°; C1-C2-N16-C17 121°,1.73

N#C/C(=C/F)C1CC1:

conformer,shape,energy above the lowest (kcal/mol)
1,C2-C3-C6-C7 64°,0.00
2,C2-C3-C6-C7 144°,0.55

CNC(=O)[C@@H](N)c1ccc(C)cc1:

conformer,shape,energy above the lowest (kcal/mol)
1,C1-N2-C3-O4 5°; N2-C3-C5-N6 -23°; C3-C5-N6-H19 170°; C3-C5-C7-C8 80°,0.00
2,C1-N2-C3-O4 4°; N2-C3-C5-N6 -23°; C3-C5-N6-H19 -74°; C3-C5-C7-C8 81°,0.03
3,C1-N2-C3-O4 -2°; N2-C3-C5-N6 -147°; C3-C5-N6-H19 -157°; C3-C5-C7-C8 -82°,0.29
4,C1-N2-C3-O4 -4°; N2-C3-C5-N6 10°; C3-C5-N6-H19 85°; C3-C5-C7-C8 138°,1.36
5,C1-N2-C3-O4 -7°; N2-C3-C5-N6 154°; C3-C5-N6-H19 148°; C3-C5-C7-C8 -60°; hydrogen bond N6-H···O4 2.18 Å,1.53

CC(=O)Sc1c[nH]c(Br)n1:

conformer,shape,energy above the lowest (kcal/mol)
1,C1-C2-S4-C5 180°; C2-S4-C5-C6 1°,0.00
2,C1-C2-S4-C5 173°; C2-S4-C5-C6 86°,0.34
3,C1-C2-S4-C5 1°; C2-S4-C5-C6 108°,0.83